Bonds broken and formed (computed, gas phase, 298.15 K, bond dissociation enthalpies in kJ/mol, from a machine-learned potential, ±1.9 kJ/mol)

CC(=O)N=CO + CCl -> CN=CO + CC(=O)Cl: ΔH 27 kJ/mol
  broken: N-C in CC(=O)N=CO 372, C-Cl in CCl 350
  formed: N-C in CN=CO 343, C-Cl in CC(=O)Cl 352

O=Cn1cccc1 + ClCl -> O=Cn1ccc(Cl)c1 + Cl: ΔH -111 kJ/mol
  broken: C-H in O=Cn1cccc1 499, Cl-Cl in ClCl 242
  formed: C-Cl in O=Cn1ccc(Cl)c1 421, H-Cl in Cl 431

NC(=O)C=CS + OO -> OC=CS + NC(=O)O: ΔH -287 kJ/mol
  broken: C-C in NC(=O)C=CS 429, O-O in OO 210
  formed: C-O in OC=CS 469, C-O in NC(=O)O 457